# Bonds broken and formed, computed (gas phase, 298.15 K, bond dissociation enthalpies in kcal/mol, from a machine-learned potential, ±0.5 kcal/mol)

COc1ccc(SC)cn1 + [H][H] -> CSc1cccnc1 + CO
Broken: C-O in COc1ccc(SC)cn1 104.6, H-H in [H][H] 104.1
Formed: C-H in CSc1cccnc1 107.8, O-H in CO 104.7
ΔH = 208.7 - 212.5 = -3.8 kcal/mol

COc1ccc([N+](=O)[O-])cn1 + F -> O=[N+]([O-])c1ccc(F)nc1 + CO
Broken: C-O in COc1ccc([N+](=O)[O-])cn1 106.9, F-H in F 136.3
Formed: C-F in O=[N+]([O-])c1ccc(F)nc1 126.6, O-H in CO 104.7
ΔH = 243.2 - 231.3 = 11.9 kcal/mol